Enthalpies of isomers, computed (isolated molecules, 298.15 K):

C18H33NO3SSi (±1.4 kJ/mol):

| isomer | enthalpy above the lowest of these (kJ/mol) |
| --- | --- |
| CN(C)C[Si](C)(C)[C@]1(C(=O)CO)C[C@@H]2SCO[C@H]3CCCC[C@@H]3[C@H]21 | 0.0 |
| CN(C)C[Si](C)(C)[C@]1(C(=O)CO)C[C@@H]2SCO[C@H]3CCCC[C@H]3[C@@H]21 | 18.6 |
| CN(C)C[Si](C)(C)[C@]1(C(=O)CO)C[C@H]2SCO[C@@H]3CCCC[C@H]3[C@H]21 | 9.2 |
| CN(C)C[Si](C)(C)[C@]1(C(=O)CO)C[C@H]2SCO[C@@H]3CCCC[C@@H]3[C@H]21 | 30.1 |

C13H22 (±2 kJ/mol):

| isomer | enthalpy above the lowest of these (kJ/mol) |
| --- | --- |
| C#CC[C@H](CCC(C)(C)C)C1CC1 | 282.6 |
| CC(C)(C)C1=CCC[C@H]1C1CCC1 | 160.7 |
| C1CC[C@H]2C[C@H]3CC[C@H]3CC[C@@H]2C1 | 86.1 |
| C1CC[C@]23CCC[C@H]2CCC[C@H]3C1 | 0.0 |
| C=C(C)[C@@H]1CC[C@@H](C2CCC2)CC1 | 147.1 |
| C=C[C@H]1CCC[C@@H]2CCCC[C@H]2C1 | 86.7 |
| CC(C)[C@H]1C=CCC[C@@H]1C1CCC1 | 154.6 |
| CC(C)(C)/C(=C/C1CCC1)C1CC1 | 265.2 |

C7H7NO2 (±1.9 kJ/mol):

| isomer | enthalpy above the lowest of these (kJ/mol) |
| --- | --- |
| Cc1cnccc1C(=O)O | 0.0 |
| COc1ccc(C=O)nc1 | 125.8 |
| O=Cc1cccc(CO)n1 | 87.3 |
| CC(=O)c1cccc(O)n1 | 17.5 |
| COc1ccc(C=O)cn1 | 92.0 |
| O=Cc1ccc(CO)nc1 | 89.8 |
| O=Cc1ccc(CO)cn1 | 101.9 |
| COc1cccc(C=O)n1 | 93.3 |

C5H7F (±0.7 kJ/mol):

| isomer | enthalpy above the lowest of these (kJ/mol) |
| --- | --- |
| C=CC/C=C\F | 0.0 |
| C=CC/C=C/F | 1.7 |

C8H20N2OSi (±0.9 kJ/mol):

| isomer | enthalpy above the lowest of these (kJ/mol) |
| --- | --- |
| C[Si](C)(C)[C@H]1NCCC[C@@H]1NO | 0.4 |
| C[Si](C)(C)[C@H]1NCCC[C@H]1NO | 0.0 |

C6H11FO (±0.8 kJ/mol):

| isomer | enthalpy above the lowest of these (kJ/mol) |
| --- | --- |
| CO[C@H]1CC[C@@H](F)C1 | 5.3 |
| CO[C@H]1CC[C@H](F)C1 | 0.0 |

C14H24 (±1 kJ/mol):

| isomer | enthalpy above the lowest of these (kJ/mol) |
| --- | --- |
| C1CC[C@H]2C[C@H]3CC[C@H]3CCC[C@@H]2C1 | 11.6 |
| C1CC[C@H]2C[C@@H]3CC[C@H]3CCC[C@H]2C1 | 11.4 |
| C1CC[C@H]2C[C@H]3CC[C@H]3CCC[C@H]2C1 | 12.9 |
| C1CC[C@H]2C[C@@H]3CC[C@H]3CCC[C@@H]2C1 | 0.0 |

C5H10O4S2 (±0.9 kJ/mol):

| isomer | enthalpy above the lowest of these (kJ/mol) |
| --- | --- |
| C[S@](=O)C[C@H](C(=O)O)[S@](C)=O | 4.8 |
| C[S@@](=O)C[C@@H](C(=O)O)[S@](C)=O | 10.6 |
| C[S@](=O)C[C@@H](C(=O)O)[S@](C)=O | 0.9 |
| C[S@@](=O)C[C@H](C(=O)O)[S@](C)=O | 0.0 |